# Calculated tautomers (isolated molecules, 298.15 K, from a machine-learned potential, ±1.9 kJ/mol)

tautomer A	tautomer B	ΔH (A to B) (kJ/mol)	ΔG (A to B) (kJ/mol)	B at equilibrium (%)
O=C1C=NC=CC1Br	Oc1cnccc1Br	-102	-98	>99
C=C(O)C1CCN(CO)C(=O)C1	CC(=O)C1CCN(CO)C(=O)C1	-45	-47	>99
CC(O)=C1C=C(O)N(CO)CC1	CC(=O)C1CCN(CO)C(=O)C1	-122	-122	>99
C=C(O)C1C=C(O)N(CO)CC1	CC(=O)C1CCN(CO)C(=O)C1	-142	-145	>99
CC(O)=C1CCN(CO)C(=O)C1	CC(=O)C1CCN(CO)C(=O)C1	-46	-45	>99
COC(=O)CC(O)C=C(O)O	COC(=O)CC(O)CC(=O)O	-90	-91	>99
COC(O)=CC(O)C=C(O)O	COC(=O)CC(O)CC(=O)O	-218	-216	>99
COC(O)=CC(O)CC(=O)O	COC(=O)CC(O)CC(=O)O	-112	-114	>99
N#CC(CO)CC=C(O)O	N#CC(CO)CCC(=O)O	-111	-110	>99
NC(O)=C1C2C=CC=CC12	NC(=O)C1C2C=CC=CC21	-156	-155	>99
N=C(O)C1C2C=CC=CC21	NC(=O)C1C2C=CC=CC21	-59	-61	>99
C=CCN1CC1=C(O)OC	C=CCN1CC1C(=O)OC	-160	-155	>99
N=c1cc(C=O)[nH][nH]1	Nc1cc(C=O)n[nH]1	-91	-93	>99
NC1=NN=C(C=O)C1	Nc1cc(C=O)n[nH]1	-52	-52	>99
N=C1CC(C=O)=NN1	Nc1cc(C=O)n[nH]1	-50	-50	>99
NC1=CC(C=O)N=N1	Nc1cc(C=O)n[nH]1	-114	-114	>99